Computed enthalpies of isomers (gas phase, 298.15 K, ±0.9 kJ/mol):

C11H17N

isomer: enthalpy above the lowest of these (kJ/mol)
- C#CC[C@@H](C=C)C[C@@H](C=C)CN: 1.5
- C#CC[C@@H](C=C)C[C@H](C=C)CN: 0.0

C9H16F3N

- CN(C)[C@@H]1CCC[C@@H](C(F)(F)F)C1: 10.4
- CN(C)[C@@H]1CCC[C@H](C(F)(F)F)C1: 0.0